**Computed torsional energies (gas phase, the rest relaxed at each angle, atoms numbered as in the SMILES, hydrogens last, from a machine-learned potential, ±0.1 kcal/mol)**

**Br/C=C/c1ccncc1**

| C2-C3-C4-C5 angle (degrees) | torsional energy (kcal/mol) |
| --- | --- |
| 0 | 0.0 |
| 15 | 0.0 |
| 30 | 0.2 |
| 45 | 0.8 |
| 60 | 1.8 |
| 75 | 2.8 |
| 90 | 3.2 |
| 105 | 2.8 |
| 120 | 1.8 |
| 135 | 0.8 |
| 150 | 0.2 |
| 165 | 0.0 |
| 180 | 0.0 |
| 195 | 0.0 |
| 210 | 0.2 |
| 225 | 0.8 |
| 240 | 1.8 |
| 255 | 2.8 |
| 270 | 3.2 |
| 285 | 2.8 |
| 300 | 1.8 |
| 315 | 0.8 |
| 330 | 0.2 |
| 345 | 0.0 |

**COc1cc[nH]c(=O)c1**

| C1-O2-C3-C4 angle (degrees) | torsional energy (kcal/mol) |
| --- | --- |
| 0 | 3.1 |
| 15 | 3.3 |
| 30 | 3.9 |
| 45 | 4.7 |
| 60 | 5.4 |
| 75 | 5.9 |
| 90 | 6.2 |
| 105 | 6.1 |
| 120 | 5.4 |
| 135 | 3.8 |
| 150 | 1.9 |
| 165 | 0.5 |
| 180 | 0.0 |
| 195 | 0.5 |
| 210 | 1.9 |
| 225 | 3.8 |
| 240 | 5.4 |
| 255 | 6.1 |
| 270 | 6.2 |
| 285 | 5.9 |
| 300 | 5.4 |
| 315 | 4.7 |
| 330 | 3.9 |
| 345 | 3.3 |